**Conformers (computed, isolated molecules, atoms numbered as in the SMILES, hydrogens last, from a machine-learned potential, ±0.004 eV)**

COCc1ccc(OC(C)=O)s1

conformer: shape | ΔE (eV)
- 1: C1-O2-C3-C4 -65°; O2-C3-C4-C5 122°; C6-C7-O8-C9 -7°; C7-O8-C9-C10 -180° | 0.000
- 2: C1-O2-C3-C4 -66°; O2-C3-C4-C5 -65°; C6-C7-O8-C9 104°; C7-O8-C9-C10 180° | 0.036
- 3: C1-O2-C3-C4 177°; O2-C3-C4-C5 124°; C6-C7-O8-C9 -29°; C7-O8-C9-C10 -178° | 0.044
- 4: C1-O2-C3-C4 66°; O2-C3-C4-C5 64°; C6-C7-O8-C9 0°; C7-O8-C9-C10 -179° | 0.050
- 5: C1-O2-C3-C4 68°; O2-C3-C4-C5 51°; C6-C7-O8-C9 3°; C7-O8-C9-C10 179° | 0.054

COCc1ccc(P(C)C)s1

- 1: C1-O2-C3-C4 -65°; O2-C3-C4-C5 125°; C6-C7-P8-C9 -124° | 0.000
- 2: C1-O2-C3-C4 64°; O2-C3-C4-C5 -120°; C6-C7-P8-C9 -127° | 0.001
- 3: C1-O2-C3-C4 -68°; O2-C3-C4-C5 -51°; C6-C7-P8-C9 -128° | 0.034
- 4: C1-O2-C3-C4 176°; O2-C3-C4-C5 -20°; C6-C7-P8-C9 -129° | 0.068

COCc1ccc([SiH3])s1

- 1: C1-O2-C3-C4 65°; O2-C3-C4-C5 -124° | 0.000
- 2: C1-O2-C3-C4 68°; O2-C3-C4-C5 50° | 0.027
- 3: C1-O2-C3-C4 180°; O2-C3-C4-C5 0° | 0.058

COc1ccc(-c2ccc(C#N)cc2)s1

- 1: C1-O2-C3-C4 -1°; C5-C6-C7-C8 -21° | 0.000
- 2: C1-O2-C3-C4 -175°; C5-C6-C7-C8 -159° | 0.032

COc1ccc(-c2ccc(C(C)=O)s2)cc1

- 1: C1-O2-C3-C4 0°; C5-C6-C7-C8 -151°; C9-C10-C11-C12 0° | 0.000
- 2: C1-O2-C3-C4 178°; C5-C6-C7-C8 -153°; C9-C10-C11-C12 -1° | 0.005
- 3: C1-O2-C3-C4 0°; C5-C6-C7-C8 -152°; C9-C10-C11-C12 -178° | 0.036
- 4: C1-O2-C3-C4 0°; C5-C6-C7-C8 -27°; C9-C10-C11-C12 179° | 0.037

COc1ccc(-c2ccc(C(F)(F)F)s2)cc1

- 1: C1-O2-C3-C4 -180°; C5-C6-C7-C8 -29°; C9-C10-C11-F12 126° | 0.000
- 2: C1-O2-C3-C4 -1°; C5-C6-C7-C8 -30°; C9-C10-C11-F12 -7° | 0.004